Calculated reaction thermochemistry (gas phase, 298.15 K, ±3 kJ/mol)

reaction	type	reaction enthalpy (kJ/mol)	ΔG (kJ/mol)
CN=Cc1ccc(C)cc1 + ClCl (chlorine) -> CN=Cc1ccc(CCl)cc1 + Cl (hydrogen chloride)	chlorination of a saturated carbon	-113	-109
CN=Cc1ccc(C)cc1 + C (methane) -> C=NC + Cc1ccc(C)cc1	exchange of groups with methane	45	36
CN=Cc1ccc(C)cc1 + O[N+](=O)[O-] (nitric acid) -> CN=Cc1ccc(C)c([N+](=O)[O-])c1 + O (water)	nitration of the aromatic ring with nitric acid	-120	-111
CN=Cc1ccc(C)cc1 + ClCl (chlorine) -> CN=Cc1ccc(C)c(Cl)c1 + Cl (hydrogen chloride)	chlorination of the aromatic ring	-126	-122
CN=Cc1ccc(Cl)cc1 + [H][H] (hydrogen) -> CNCc1ccc(Cl)cc1	hydrogenation of the C=N bond	-71	-34
CN=Cc1ccc(Cl)cc1 + ClCl (chlorine) -> CN=Cc1ccc(Cl)c(Cl)c1 + Cl (hydrogen chloride)	chlorination of the aromatic ring	-113	-111
CN=Cc1ccc(Cl)cc1 + O[N+](=O)[O-] (nitric acid) -> CN=Cc1ccc(Cl)c([N+](=O)[O-])c1 + O (water)	nitration of the aromatic ring with nitric acid	-97	-91
CN=Cc1ccc(Cl)cc1 + ClCl (chlorine) -> ClCN=Cc1ccc(Cl)cc1 + Cl (hydrogen chloride)	chlorination of a saturated carbon	-116	-114